**Tautomers (computed, isolated molecules, 298.15 K, machine-learned potential, ±0.018 eV)**

tautomer A: tautomer B; ΔH (A to B) (eV); ΔG (A to B) (eV)
c1nnc2c[nH]ncc1-2: c1nncc2n[nH]cc12; -0.277; -0.279
c1nncc2[nH]ncc12: c1nncc2n[nH]cc12; 0.155; 0.159
c1nnc2cn[nH]cc1-2: c1nncc2n[nH]cc12; -0.243; -0.243
N=NC1NNC=NC1=S: NNc1nncnc1S; -1.103; -1.130
NN=c1[nH]nc[nH]c1=S: NNc1nncnc1S; 0.013; -0.015
N=NC1=C(S)NC=NN1: NNc1nncnc1S; -0.790; -0.812
NN=c1[nH][nH]cnc1=S: NNc1nncnc1S; -0.762; -0.787
CN(C)C1=C(O)NC(=O)C1C(N)=O: CN(C)C1C(=O)NC(=O)C1C(N)=O; -0.904; -0.881
CN(C)C1C(=O)NC(O)=C1C(=N)O: CN(C)C1C(=O)NC(=O)C1C(N)=O; -0.796; -0.824
CN(C)C1C(O)=NC(=O)C1C(N)=O: CN(C)C1C(=O)NC(=O)C1C(N)=O; -0.595; -0.613
CN(C)C1C(=O)NC(=O)C1C(=N)O: CN(C)C1C(=O)NC(=O)C1C(N)=O; -0.602; -0.620
C=C(O)NCC=Cc1cccc(C(C)(C)C)c1: CC(=O)NCC=Cc1cccc(C(C)(C)C)c1; -1.113; -1.094
CC(O)=NCC=Cc1cccc(C(C)(C)C)c1: CC(=O)NCC=Cc1cccc(C(C)(C)C)c1; -0.570; -0.529